Isomers of C9H12O3, computed (gas phase, 298.15 K, ±0.2 kcal/mol)

isomer: ΔH relative to the lowest isomer listed (kcal/mol)
COC(=O)[C@@H]1C=C[C@H](OC)C=C1: 0.0
COC(=O)[C@@H]1C=C[C@@H](OC)C=C1: 0.2